## Calculated isomers of C16H17N7O (gas phase, 298.15 K, machine-learned potential, ±1.4 kJ/mol)

isomer: ΔH relative to the lowest isomer listed (kJ/mol)
- C#Cc1cc(/C(=N\O)N(CN)[C@@H](C#C)CCc2ccn[nH]2)cnn1: 0.0
- C#Cc1cc(/C(=N/O)N(CN)[C@@H](C#C)CCc2ccn[nH]2)cnn1: 3.9